Computed tautomers (isolated molecules, 298.15 K, ±0.014 to 0.03 eV)

tautomer A: tautomer B; ΔH (A to B) (eV); ΔG (A to B) (eV)
- NC(=O)C(O)CO: NC(O)C(O)C=O; 0.710; 0.717
- NC(O)C(=O)CO: NC(O)C(O)C=O; 0.050; 0.050
- N=C(O)C(O)CO: NC(O)C(O)C=O; 0.164; 0.146
- NC(O)C(O)=CO: NC(O)C(O)C=O; -0.334; -0.324
- C=C(O)OC1C=C(c2ccco2)C1: CC(=O)OC1C=C(c2ccco2)C1; -1.100; -1.131
- Nc1ccc(C2NC(O)=C2c2ccccc2)cc1: Nc1ccc(C2NC(=O)C2c2ccccc2)cc1; -1.101; -1.087
- Nc1ccc(C2N=C(O)C2c2ccccc2)cc1: Nc1ccc(C2NC(=O)C2c2ccccc2)cc1; -0.683; -0.674
- C=C(O)OCC(C)OC(=O)Cc1ccccc1: CC(=O)OCC(C)OC(=O)Cc1ccccc1; -1.187; -1.197
- C=C(O)OCC(C)OC(O)=Cc1ccccc1: CC(=O)OCC(C)OC(=O)Cc1ccccc1; -2.172; -2.161
- CC(=O)OCC(C)OC(O)=Cc1ccccc1: CC(=O)OCC(C)OC(=O)Cc1ccccc1; -1.046; -1.015
- O=C(O)CC=C(O)ON=CS: O=C(O)CCC(=O)ON=CS; -0.964; -0.936
- OC(O)=CC=C(O)ONC=S: O=C(O)CCC(=O)ON=CS; -2.067; -2.053
- O=C(O)CCC(=O)ONC=S: O=C(O)CCC(=O)ON=CS; -0.162; -0.150
- O=C(CC=C(O)O)ONC=S: O=C(O)CCC(=O)ON=CS; -1.166; -1.174
- OCc1nc(=S)cc[nH]1: OCc1nccc(S)n1; -0.420; -0.402
- OCc1nccc(=S)[nH]1: OCc1nccc(S)n1; -0.038; -0.032
- [O-][N+](O)=CN=C(O)OCc1ccccc1: O=C(NC[N+](=O)[O-])OCc1ccccc1; -1.009; -1.030
- O=C(NC=[N+]([O-])O)OCc1ccccc1: O=C(NC[N+](=O)[O-])OCc1ccccc1; -0.522; -0.510
- O=[N+]([O-])CN=C(O)OCc1ccccc1: O=C(NC[N+](=O)[O-])OCc1ccccc1; -0.826; -0.857
- CC(=O)NCNC(O)=C(CS)S(C)(=O)=O: CC(=O)NCNC(=O)C(CS)S(C)(=O)=O; -0.653; -0.648
- CC(=O)NCN=C(O)C(CS)S(C)(=O)=O: CC(=O)NCNC(=O)C(CS)S(C)(=O)=O; -0.606; -0.652
- C=C(O)NCNC(O)=C(CS)S(C)(=O)=O: CC(=O)NCNC(=O)C(CS)S(C)(=O)=O; -1.842; -1.869
- CC(O)=NCNC(=O)C(CS)S(C)(=O)=O: CC(=O)NCNC(=O)C(CS)S(C)(=O)=O; -0.765; -0.712
- O=C1Cc2cccc(Br)c2N1: Oc1cc2cccc(Br)c2[nH]1; 0.525; 0.521
- OC1=Nc2c(Br)cccc2C1: Oc1cc2cccc(Br)c2[nH]1; -0.020; -0.037
- C=C(O)OC=C(O)Cc1ccccc1: CC(=O)OCC(=O)Cc1ccccc1; -1.579; -1.584
- C=C(O)OCC(O)=Cc1ccccc1: CC(=O)OCC(=O)Cc1ccccc1; -1.447; -1.477
- CC(=O)OC=C(O)Cc1ccccc1: CC(=O)OCC(=O)Cc1ccccc1; -0.388; -0.363
- C=C(O)OCC(=O)Cc1ccccc1: CC(=O)OCC(=O)Cc1ccccc1; -1.161; -1.171
- COC(=O)COC(O)=C(N)N(C)C: COC(=O)COC(=O)C(N)N(C)C; -1.088; -1.035
- COC(O)=COC(O)=C(N)N(C)C: COC(=O)COC(=O)C(N)N(C)C; -2.163; -2.131
- COC(=O)COC(O)C(=N)N(C)C: COC(=O)COC(=O)C(N)N(C)C; -0.501; -0.511
- COC(O)=COC(=O)C(N)N(C)C: COC(=O)COC(=O)C(N)N(C)C; -1.310; -1.285
- C=C(O)CCON=O: CC(=O)CCON=O; -0.477; -0.500
- CC(O)=CCON=O: CC(=O)CCON=O; -0.407; -0.445